Relaxed molecules, calculated positions (Å). Atoms in no particular order

atom	x (Å)	y (Å)	z (Å)
C1	-0.401	0.469	0.038
C2	1.695	-0.609	-0.871
H3	1.540	0.452	0.938
F4	1.013	-1.459	-1.659
C5	-0.827	1.385	1.178
H6	-1.293	-1.213	-1.060
H7	0.756	-1.120	0.952
O8	-0.089	1.711	2.071
H9	-1.860	1.758	1.125
F10	2.841	-1.207	-0.549
F11	-1.835	-1.202	0.852
F12	1.994	0.456	-1.624
F13	-2.635	0.191	-0.632
C14	0.917	-0.223	0.356
C15	-1.524	-0.502	-0.272
H16	-0.292	1.111	-0.842

Bonds of each atom but hydrogen, with their lengths:
C1: C5 1.523, C14 1.522, C15 1.517, H16 1.095
C2: F4 1.345, F10 1.332, F12 1.338, C14 1.503
F4: C2 1.345
C5: C1 1.523, O8 1.203, H9 1.100
O8: C5 1.203
F10: C2 1.332
F11: C15 1.360
F12: C2 1.338
F13: C15 1.358
C14: C1 1.522, C2 1.503, H3 1.087, H7 1.089
C15: C1 1.517, H6 1.086, F11 1.360, F13 1.358

Double bond: C5=O8

SMILES: O=C[C@@H](CC(F)(F)F)C(F)F

Atoms in the order of the SMILES: O8, C5, C1, C14, C2, F12, F4, F10, C15, F11, F13


atom	x (Å)	y (Å)	z (Å)
C1	-1.309	-1.503	2.289
C2	1.259	1.952	0.588
H3	0.317	1.732	1.091
H4	0.114	1.769	-2.526
H5	-4.052	0.432	-0.650
H6	-3.145	-0.980	-1.232
H7	3.185	2.097	-2.084
H8	-0.421	-1.600	-0.073
C9	3.176	1.087	-1.670
Si10	1.562	0.746	-0.795
H11	-0.815	0.701	-1.489
H12	2.383	-1.058	0.714
C13	-2.663	-0.364	0.741
H14	2.054	1.902	1.333
O15	-2.250	0.684	1.161
O16	0.958	-0.924	2.664
C17	-3.648	-0.536	-0.374
H18	0.211	0.026	-2.767
C19	0.116	-1.230	1.839
C20	0.138	0.808	-2.009
O21	-2.258	-1.565	1.216
H22	1.206	2.974	0.209
N23	0.359	-1.385	0.523
H24	-1.583	-0.726	2.995
H25	-1.347	-2.476	2.770
H26	3.339	0.390	-2.493
H27	1.903	-1.742	-0.834
C28	1.633	-1.003	-0.077
H29	-4.444	-1.212	-0.073
H30	4.022	1.001	-0.986

Bonds of each atom but hydrogen, with their lengths:
C1: C19 1.519, O21 1.434, H24 1.085, H25 1.086
C2: H3 1.090, Si10 1.860, H14 1.091, H22 1.091
C9: H7 1.092, Si10 1.867, H26 1.091, H30 1.091
Si10: C2 1.860, C9 1.867, C20 1.872, C28 1.892
C13: O15 1.202, C17 1.498, O21 1.354
O15: C13 1.202
O16: C19 1.218
C17: H5 1.085, H6 1.089, C13 1.498, H29 1.087
C19: C1 1.519, O16 1.218, N23 1.347
C20: H4 1.092, Si10 1.872, H11 1.091, H18 1.092
O21: C1 1.434, C13 1.354
N23: H8 1.005, C19 1.347, C28 1.459
C28: Si10 1.892, H12 1.091, N23 1.459, H27 1.092

Double bonds: C13=O15, O16=C19

SMILES: CC(=O)OCC(=O)NC[Si](C)(C)C

Atoms in the order of the SMILES: C17, C13, O15, O21, C1, C19, O16, N23, C28, Si10, C2, C9, C20